## Enthalpies of isomers, calculated (isolated molecules, 298.15 K)

### C5H13NO2S2 (±0.009 eV)

isomer	ΔH relative to the lowest isomer listed (eV)
C[S@](=O)C[C@@H](CN)[S@](C)=O	0.000
C[S@@](=O)C[C@@H](CN)[S@](C)=O	0.005
C[S@@](=O)C[C@H](CN)[S@](C)=O	0.011
C[S@](=O)C[C@H](CN)[S@](C)=O	0.017

### C16H25N3O4 (±0.04 eV)

isomer	ΔH relative to the lowest isomer listed (eV)
C[C@H](C(=O)O)C(C)(C)c1n[nH]nc1OC(=O)C1CCCCCC1	0.000
CCOc1cc(C(C)(C)Cc2nocc2CO)c(N(C)CN)o1	2.928

### C5H11NS (±0.014 eV)

isomer	ΔH relative to the lowest isomer listed (eV)
N[C@H]1CC[C@@H](S)C1	0.000
C=C(C)C[C@H](N)S	0.488
CCC/N=C/CS	0.536
CS/C(C)=C\CN	0.676
C=CC[C@H](N)SC	0.704
C=CCSCCN	0.779
C=CCCSCN	0.807
CS[C@H]1CC[C@@H]1N	0.816
CN(C)C/C=C\S	1.093